Geometry of CN[C@@H](CO)c1nc(Cl)cs1, C6H9ClN2OS (computed, gas phase, Å, at the energy minimum)

Rotational constants (GHz): 1.298, 0.468, 0.433

20
CN[C@@H](CO)c1nc(Cl)cs1
N -0.589 0.630 1.382
C 1.879 -0.400 -2.600
C 1.090 0.703 -2.479
S 1.580 -1.435 -1.271
H -1.672 -2.047 -0.340
H 0.117 -1.308 1.201
C 0.421 -0.315 -0.664
H 0.970 0.334 2.737
H -0.930 1.359 0.764
O -2.517 -1.372 1.373
C 0.632 1.093 2.033
N 0.268 0.757 -1.393
H 1.446 1.303 1.331
C -1.768 -1.112 0.211
Cl 1.082 2.002 -3.597
C -0.390 -0.566 0.580
H 2.590 -0.629 -3.373
H 0.416 2.000 2.593
H -2.267 -0.381 -0.437
H -2.358 -0.614 1.948